## Bonds broken and formed (calculated, gas phase, 298.15 K, bond dissociation enthalpies in kcal/mol, ±0.6 kcal/mol)

CN(C)C(O)C(=O)OCC1CC1 + methane (C) -> CC(=O)OCC1CC1 + CN(C)CO; broken C-C in CN(C)C(O)C(=O)OCC1CC1 87.5, C-H in methane (C) 104.7; formed C-C in CC(=O)OCC1CC1 93.9, C-H in CN(C)CO 93.7; ΔH 192.2 - 187.6 = 4.6 kcal/mol

CN(C)C(O)C(=O)OCC=O + hydrogen sulfide (S) -> CN(C)C(O)S + O=CCOC=O; broken C-C in CN(C)C(O)C(=O)OCC=O 89.2, S-H in hydrogen sulfide (S) 90.9; formed C-S in CN(C)C(O)S 70.3, C-H in O=CCOC=O 100.5; ΔH 180.1 - 170.8 = 9.3 kcal/mol